**Reaction thermochemistry (computed, isolated molecules, 298.15 K, machine-learned potential, ±3 kJ/mol)**

{"reaction": "NC(=O)C(=O)CCC=O + ClCl -> NC(=O)C(=O)CC(Cl)C=O + Cl", "type": "chlorination of a saturated carbon", "heat_of_reaction_kj_per_mol": -111}
{"reaction": "NC(=O)CCC(=O)S + ClCl -> NC(=O)CC(Cl)C(=O)S + Cl", "type": "chlorination of a saturated carbon", "heat_of_reaction_kj_per_mol": -108}
{"reaction": "NC(=O)CCC(N)=O + C -> CC(N)=O + CCC(N)=O", "type": "exchange of groups with methane", "heat_of_reaction_kj_per_mol": 22}
{"reaction": "O=C(O)CCC(=O)Cl + CO -> COC(=O)CCC(=O)Cl + O", "type": "esterification with methanol", "heat_of_reaction_kj_per_mol": -22}
{"reaction": "O=CCCC(=O)B(O)O + C -> CC(=O)B(O)O + CCC=O", "type": "exchange of groups with methane", "heat_of_reaction_kj_per_mol": 6}
{"reaction": "O=CCCC(=O)Br + C -> CC=O + CCC(=O)Br", "type": "exchange of groups with methane", "heat_of_reaction_kj_per_mol": 9}
{"reaction": "O=CCCC(=O)C(F)F + CN -> CN=C(CCC=O)C(F)F + O", "type": "imine formation with methylamine", "heat_of_reaction_kj_per_mol": -16}
{"reaction": "O=CCCC(=O)C=O + O -> O=CCCC(O)(O)C=O", "type": "hydration of the carbonyl group", "heat_of_reaction_kj_per_mol": -37}
{"reaction": "O=CCCC(=O)S + C -> C=O + CCCC(=O)S", "type": "exchange of groups with methane", "heat_of_reaction_kj_per_mol": 47}
{"reaction": "C=CCC(=O)CC(=O)S + [H][H] -> CCCC(=O)CC(=O)S", "type": "hydrogenation of the C=C bond", "heat_of_reaction_kj_per_mol": -129}
{"reaction": "CC#CC(=O)CC(=O)O + C#N -> CC#CC(O)(C#N)CC(=O)O", "type": "addition of hydrogen cyanide to the carbonyl group", "heat_of_reaction_kj_per_mol": -39}
{"reaction": "CC(=O)C(=O)CC(N)=O + NO -> CC(=O)C(CC(N)=O)=NO + O", "type": "oxime formation", "heat_of_reaction_kj_per_mol": -65}